Geometry, calculated (isolated molecules, Å, at the energy minimum):

27
C11H13NO2
C -2.0450 -1.9372 -0.2223
H -1.7967 -1.8165 -1.2739
H -2.9333 -2.5700 -0.1296
H -1.2200 -0.2956 2.4379
N -0.0685 0.1196 -0.2109
O -0.9366 -2.5513 0.4256
H -0.2436 -2.4763 2.3405
C 2.2362 0.2484 -0.8170
H -3.2673 -0.2562 0.4568
H 4.1289 2.8538 -1.8687
C -1.8810 -1.0290 1.9814
H -2.7714 -1.1057 2.6005
O -1.7806 1.6367 -0.1001
C 0.9123 2.2651 -0.9326
H -0.0314 2.7671 -0.8068
H 4.2920 0.4275 -1.3718
C -1.1943 -2.3976 1.8209
C 1.0110 0.9013 -0.6549
C 3.3521 0.9470 -1.2507
H 0.1234 -0.8625 -0.0647
H -1.8506 -3.2043 2.1566
C -2.2479 -0.6236 0.5323
H 1.9589 4.0082 -1.5816
C -1.3569 0.5031 0.0327
H 2.3074 -0.8105 -0.6016
C 2.0419 2.9517 -1.3680
C 3.2611 2.3069 -1.5299
SMILES: O=C(Nc1ccccc1)[C@@H]1CCOC1

24
C9H14O
H 0.6107 -0.6395 -1.5492
H 2.1711 0.2913 2.7713
C -0.0299 -0.6416 -0.6589
H 1.6143 2.0258 4.3894
H -0.3872 1.2592 1.2877
H -1.3721 -1.9788 0.3087
H 0.1243 2.4877 3.3976
H 1.6711 -0.9233 0.6984
O -1.0931 0.2806 -0.8711
C 0.9955 1.8584 3.5207
C 0.7908 -0.3052 0.5497
H 0.4499 2.8746 -2.3358
C 0.4914 0.6437 1.4428
C -1.3682 -2.4627 -1.8008
C -0.7960 1.4515 -1.4870
H 0.1128 -2.7271 -0.2527
C 0.4025 1.9235 -1.8304
C 1.2916 0.9087 2.6256
H -1.7035 2.0033 -1.6871
H -0.6633 -2.5130 -2.6313
H 1.3271 1.4137 -1.6129
C -0.6700 -2.0170 -0.5257
H -2.1576 -1.7645 -2.0708
H -1.8124 -3.4492 -1.6782
SMILES: C=C/C=C/[C@@H](CC)OC=C

23
C8H11N3O
O 0.4281 0.0920 4.4106
C -0.2563 0.3200 2.1274
N 0.8107 -0.3551 1.7072
N -1.2171 0.8376 1.3606
C 1.3777 0.4456 -2.5397
H -0.7514 0.2548 -2.4723
H -1.8656 1.0752 -0.5807
N -1.4993 1.2097 3.9766
H -2.1291 1.5350 3.2676
H 0.9412 -2.2291 -1.9329
C 0.1128 -0.2259 -2.0066
H -0.8202 -2.1901 -2.0104
H -1.6618 1.3883 4.9489
H 2.2689 -0.0108 -2.1075
C -0.3901 0.5190 3.6258
C -0.0200 -0.0297 -0.5196
H 1.7853 -1.0698 0.0514
H 1.3923 1.5075 -2.2991
C 0.9149 -0.5207 0.3915
H 1.4379 0.3362 -3.6219
H 0.1394 -1.8357 -3.4516
C 0.0881 -1.7097 -2.3708
C -1.0864 0.6556 0.0455
SMILES: CC(C)c1cnc(C(N)=O)nc1

18
C5H9NO3
H -0.5877 1.0138 3.6894
C -1.3646 0.5610 0.5365
H 0.4505 0.8992 1.6133
C -0.9913 0.2959 -0.7198
H 2.6199 -0.0737 -2.3857
H 0.3168 -1.2804 1.4035
H -2.0311 0.5815 3.0812
H 1.8155 -0.5332 -3.9129
O 1.1656 -0.6680 -0.3094
H -2.3685 0.9340 0.7004
H -1.6713 0.4604 -1.5424
H 1.9229 -1.6931 -2.5580
C 0.3412 -0.2201 -1.0791
C -0.5126 0.4110 1.7750
N -1.1701 1.0699 2.8646
O 0.5452 -0.1491 -2.3993
O -0.2953 -0.9609 2.0785
C 1.8149 -0.6483 -2.8357
SMILES: COC(=O)/C=C\[C@@H](N)O

19
C6H8O4S
C 1.4487 -0.1348 1.2583
C 0.6156 -1.3053 1.7558
O -1.6939 1.5959 -1.3177
O 0.9710 -2.2596 2.3727
H 3.0216 -0.8483 2.8287
C -1.2754 0.5148 -1.6389
H -1.7713 0.5107 0.8182
C -1.2359 -0.0424 -3.0269
O -0.6837 -1.1169 1.3778
H -0.2067 -0.2633 -3.3017
H 1.9385 -0.4621 0.3407
C -0.8080 0.0585 0.6135
H -1.7941 -0.9753 -3.0618
S 2.6809 0.3945 2.4642
H 0.1748 1.4975 1.8613
H 0.6468 1.6032 0.1570
O -0.7624 -0.3671 -0.7486
H -1.6606 0.6783 -3.7156
C 0.3941 0.9217 0.9629
SMILES: CC(=O)O[C@@H]1C[C@@H](S)C(=O)O1

28
C8H15NO4
H -1.2321 1.5199 -2.3750
C -0.2733 0.4162 1.9428
H 2.8187 1.2255 0.2534
H -1.3936 0.4344 -1.0013
C 2.0558 1.9815 0.4368
N -0.8033 -0.5493 -2.7130
H -0.7087 -3.0326 2.1000
H 2.3065 2.8751 -0.1335
O 0.3864 0.2768 0.7823
H -0.2844 -0.3959 -3.5690
C 0.6405 1.0062 -1.4280
O -2.0069 -1.6027 0.0602
H -1.7645 -0.8812 2.6250
C -0.2970 -2.1286 1.6498
O -0.0152 -2.2874 -0.7046
H -0.2548 -1.0061 3.5053
H 1.0692 1.7838 -2.0622
H 0.7809 -2.2424 1.5799
C 0.6984 1.4634 0.0195
H -0.3569 -1.8884 -1.5473
O -0.5243 1.4760 2.4554
C -0.6828 -0.9269 2.5067
H 2.0532 2.2359 1.4943
H 1.2742 0.1216 -1.5187
H -0.0711 2.2064 0.2328
C -0.7818 0.6601 -1.8721
H -1.7576 -0.7552 -2.9820
C -0.8758 -1.9864 0.2624
SMILES: C[C@@H](CCN)OC(=O)CCC(=O)O